Electron affinities of radicals (calculated, isolated molecules, 298.15 K, machine-learned potential, ±0.5 kcal/mol)

| radical | anion | electron affinity (kcal/mol) |
| --- | --- | --- |
| CSc1ncccc1[NH] | CSc1ncccc1[NH-] | 44.8 |
| COCC([NH])CSC | COCC([NH-])CSC | 27.0 |
| [CH2]S(=O)(=O)OC1CC(C=C)CO1 | C=CC1COC(OS([CH2-])(=O)=O)C1 | 55.9 |